A distorted molecule: calculated positions (Å), displacements from the relaxed shape (Å), forces (eV/Å, ±0.009) and work on the way back, half of force times distance (eV); atoms in the order of the SMILES, hydrogens last

C=C(O)Cc1cccs1

atom x y z dx dy dz Fx Fy Fz work
C1 1.274 0.359 1.766 0.073 -0.070 0.034 -7.905 0.348 4.257 0.228
C2 -0.280 0.451 1.914 -0.161 0.109 0.032 17.377 -0.102 -1.713 1.432
O3 -0.849 0.469 2.963 -0.084 -0.008 -0.117 -1.822 3.037 13.555 0.729
C4 -1.073 0.130 0.947 0.052 0.051 0.147 -7.293 -2.333 -9.759 0.966
C5 -0.674 -0.051 -0.580 -0.118 -0.036 -0.003 2.023 -4.663 4.341 0.042
C6 0.078 -1.133 -1.156 0.227 0.003 0.090 -0.732 6.178 -3.248 0.220
C7 0.416 -1.051 -2.510 0.038 -0.195 0.027 0.843 6.665 0.094 0.633
C8 0.501 0.410 -2.832 0.142 -0.068 -0.005 -2.155 -0.902 1.392 0.126
S9 -0.286 1.198 -1.361 0.007 -0.192 0.173 1.994 6.682 -6.473 1.194
H10 1.956 0.716 2.477 0.106 0.099 -0.099 0.356 0.393 1.560 0.039
H11 1.624 0.417 0.870 -0.021 0.106 0.112 1.785 0.037 -5.616 0.331
H12 -0.166 0.929 3.859 -0.054 0.290 0.093 -2.933 -2.215 -4.136 0.434
H13 -1.700 -0.749 1.066 -0.060 0.105 0.027 0.211 -0.668 0.863 0.030
H14 -1.887 0.869 1.061 -0.005 0.005 0.207 -0.081 0.190 -0.935 0.096
H15 -0.202 -1.939 -0.853 0.022 0.187 -0.032 -2.199 -9.837 4.089 1.009
H16 0.742 -1.650 -3.307 -0.004 -0.043 -0.089 0.302 -1.589 -0.173 -0.041
H17 0.512 1.008 -3.821 -0.175 0.039 -0.095 0.228 -1.221 1.903 0.134

Sum of the work: 7.602 eV. Energy above the relaxed shape: 7.684 eV